Acidities of CC(C)CC(C)CO (calculated, gas phase, 298.15 K, from a machine-learned potential, ±0.5 kcal/mol):

ion formed       atom  deprotonation enthalpy (kcal/mol)
CC(C)CC(C)C[O-]  O     373.5